Tautomeric equilibria, computed (gas phase, 298.15 K, from a machine-learned potential, ±1.5 kJ/mol):

tautomer A	tautomer B	ΔH (A to B) (kJ/mol)	ΔG (A to B) (kJ/mol)	B at equilibrium (%)
ON=CCCCl	O=NCCCCl	64.2	63.9	<1
NC(=O)c1nnc[nH]1	N=C(O)c1nc[nH]n1	48.5	49.9	<1
NC(=O)c1nnc[nH]1	N=C(O)c1nnc[nH]1	52.7	54.7	<1
NC(=O)c1nnc[nH]1	N=C(O)c1ncn[nH]1	39.7	41.2	<1
NC(=O)c1nnc[nH]1	N=C(O)C1N=CN=N1	180.0	180.0	<1